Bond dissociation enthalpy by substituent, calculated (isolated molecules, 298.15 K, from a machine-learned potential, ±2 kJ/mol):

substituent	molecule	product	bond dissociation enthalpy (kJ/mol)
H	COC(=O)COP(=O)(O)O	[CH2]OC(=O)COP(=O)(O)O + [H]	420.8
cyclopropyl	O=C(COP(=O)(O)O)OCC1CC1	O=C(COP(=O)(O)O)O[CH]C1CC1 + [H]	409.7
isopropyl	CC(C)COC(=O)COP(=O)(O)O	CC(C)[CH]OC(=O)COP(=O)(O)O + [H]	415.7
tert-butyl	CC(C)(C)COC(=O)COP(=O)(O)O	CC(C)(C)[CH]OC(=O)COP(=O)(O)O + [H]	426.2
methoxycarbonyl	COC(=O)COC(=O)COP(=O)(O)O	COC(=O)[CH]OC(=O)COP(=O)(O)O + [H]	384.9

substituent	molecule	product	bond dissociation enthalpy (kJ/mol)
dimethylamino	C=CCSCN(C)C	[CH2]C=C + CN(C)C[S]	249.6
aminomethyl	C=CCSCCN	[CH2]C=C + NCC[S]	251.2
carboxy	C=CCSCC(=O)O	[CH2]C=C + O=C(O)C[S]	262.3
fluoro	C=CCSCF	[CH2]C=C + FC[S]	254.4
phenyl	C=CCSCc1ccccc1	[CH2]C=C + [S]Cc1ccccc1	260.2

substituent	molecule	product	bond dissociation enthalpy (kJ/mol)
methylthio	C#Cc1cccc2ccc(SC)cc12	C#Cc1cccc2[c]cc(SC)cc12 + [H]	473.6
amino	C#Cc1cccc2ccc(N)cc12	C#Cc1cccc2[c]cc(N)cc12 + [H]	473.4
H	C#Cc1cccc2ccccc12	C#Cc1cccc2[c]cccc12 + [H]	473.6
phenyl	C#Cc1cccc2ccc(-c3ccccc3)cc12	C#Cc1cccc2[c]cc(-c3ccccc3)cc12 + [H]	473.3
trifluoromethyl	C#Cc1cccc2ccc(C(F)(F)F)cc12	C#Cc1cccc2[c]cc(C(F)(F)F)cc12 + [H]	475.9